Computed reaction energies (isolated molecules, 298.15 K, ±1.8 to 4 kJ/mol)

reaction: type, heat of reaction (kJ/mol), Gibbs energy of reaction (kJ/mol)
N#CC(O)(CO)C[SiH3] = O=C(CO)C[SiH3] + C#N: reverse of the addition of hydrogen cyanide to the carbonyl group, 38, -11
OCC(C[SiH3])=NO + O = O=C(CO)C[SiH3] + NO: reverse of the oxime formation, 38, 32
O=CC(=O)C[SiH3] + [H][H] = O=C(CO)C[SiH3]: reverse of the loss of hydrogen from the alcohol, -99, -61
O=C(C[SiH3])C(O)Cl + Cl = O=C(CO)C[SiH3] + ClCl: reverse of the chlorination of a saturated carbon, 132, 129
CN=C(CO)Cc1ccc(C(F)(F)F)cc1 + O = O=C(CO)Cc1ccc(C(F)(F)F)cc1 + CN: reverse of the imine formation with methylamine, 8, 1
COC(O)(CO)Cc1ccc(C(F)(F)F)cc1 = O=C(CO)Cc1ccc(C(F)(F)F)cc1 + CO: reverse of the addition of methanol to the carbonyl group, 42, -15
OCC(O)Cc1ccc(C(F)(F)F)cc1 = O=C(CO)Cc1ccc(C(F)(F)F)cc1 + [H][H]: reverse of the hydrogenation of the C=O bond, 66, 29
N#CC(O)(CO)Cc1ccc(C(F)(F)F)cc1 = O=C(CO)Cc1ccc(C(F)(F)F)cc1 + C#N: reverse of the addition of hydrogen cyanide to the carbonyl group, 48, -1